# Enthalpies of isomers, computed (isolated molecules, 298.15 K)

## C5H3N3O2 (±0.02 eV)

isomer: enthalpy above the lowest of these (eV)
C#Cc1cc([N+](=O)[O-])[nH]n1: 5.484
C#Cc1cc([N+](=O)[O-])n[nH]1: 5.451
C#Cc1nc([N+](=O)[O-])c[nH]1: 4.930
O=C(O)C#Cc1cn[nH]n1: 2.584
2-azidocarbonylfuran ([N-]=[N+]=NC(=O)c1ccco1): 2.487
N#Cc1cc(C(N)=O)no1: 1.707
N#Cc1nc(C(=O)O)c[nH]1: 0.155
N#Cc1c[nH]c(C(=O)O)n1: 0.000

## C12H22FNO2S (±0.012 eV)

CS(=O)(=O)[C@H]1CC[C@H]2CCCC[C@H]2CN[C@H]1F: 0.212
CS(=O)(=O)[C@H]1CC[C@@H]2CCCC[C@H]2CN[C@H]1F: 0.120
CS(=O)(=O)[C@H]1CC[C@H]2CCCC[C@H]2CN[C@@H]1F: 0.068
CS(=O)(=O)[C@H]1CC[C@H]2CCCC[C@@H]2CN[C@@H]1F: 0.000

## C3H6BFO2 (±0.014 eV)

O=C(O)CCBF: 0.820
OB(O)[C@H]1C[C@H]1F: 0.687
OB(O)/C=C/CF: 0.482
C/C(F)=C/B(O)O: 0.000

## C12H13NO2 (±0.011 eV)

COC[C@H](O)/C=C\c1ccc(C#N)cc1: 0.096
COC[C@H](O)/C=C/c1ccc(C#N)cc1: 0.000

## C9H14S3 (±0.02 eV)

C=C[C@H]1CC[C@H]2SCS[C@H]2[C@@H]1S: 0.471
CC(C)CSSCc1cccs1: 0.000

## C4H9FOSi (±0.007 eV)

O[C@H]([SiH3])/C=C\CF: 0.080
O[C@H]([SiH3])/C=C/CF: 0.000

## C12H15NO3 (±0.03 eV)

Nc1ccc(COC(=O)OCC2CC2)cc1: 0.347
C=C(C)COC(=O)OCc1ccc(N)cc1: 0.000

## C6H9ClO (±0.016 eV)

CC/C=C/C(=O)CCl: 0.089
CCC(=O)/C=C/CCl: 0.000